Conformers (calculated, isolated molecules, atoms numbered as in the SMILES, hydrogens last, ±0.1 kcal/mol)

CS[C@@H]1C(=O)N[C@@H]1OC(C)=O

conformer	shape	relative energy (kcal/mol)
1	C1-S2-C3-C4 35°; N6-C7-O8-C9 70°; C7-O8-C9-C10 179°	0.00
2	C1-S2-C3-C4 30°; N6-C7-O8-C9 179°; C7-O8-C9-C10 175°	0.29
3	C1-S2-C3-C4 -75°; N6-C7-O8-C9 68°; C7-O8-C9-C10 179°	0.81

CC#CC[C@@H](N)SC

conformer	shape	relative energy (kcal/mol)
1	C3-C4-C5-N6 57°; C4-C5-N6-H15 -57°; C4-C5-S7-C8 173°	0.00
2	C3-C4-C5-N6 62°; C4-C5-N6-H15 -54°; C4-C5-S7-C8 -63°	0.05
3	C3-C4-C5-N6 -60°; C4-C5-N6-H15 62°; C4-C5-S7-C8 170°	0.23
4	C3-C4-C5-N6 -59°; C4-C5-N6-H15 58°; C4-C5-S7-C8 65°	0.42
5	C3-C4-C5-N6 -55°; C4-C5-N6-H15 55°; C4-C5-S7-C8 -73°	0.69

C[Si](C)(C)C[P@@H]c1ccc(F)cc1

conformer	shape	relative energy (kcal/mol)
1	C1-Si2-C5-P6 62°; Si2-C5-P6-C7 -166°; C5-P6-C7-C8 70°	0.00
2	C1-Si2-C5-P6 62°; Si2-C5-P6-C7 80°; C5-P6-C7-C8 53°	0.03
3	C1-Si2-C5-P6 -46°; Si2-C5-P6-C7 -51°; C5-P6-C7-C8 109°	0.06
4	C1-Si2-C5-P6 -173°; Si2-C5-P6-C7 81°; C5-P6-C7-C8 -129°	0.10

O=C(NC1CCSCC1)[C@@H]1CC[C@@H]2CCC[C@@H]2C1

conformer	shape	relative energy (kcal/mol)
1	O1-C2-N3-C4 -3°; C2-N3-C4-C5 -80°; O1-C2-C10-C11 -109°; N3 on C4 equatorial; C2 on C10 equatorial; C14 on C13 axial; C16 on C17 equatorial	0.00
2	O1-C2-N3-C4 -4°; C2-N3-C4-C5 -77°; O1-C2-C10-C11 139°; N3 on C4 equatorial; C2 on C10 equatorial; C14 on C13 axial; C16 on C17 equatorial	0.16
3	O1-C2-N3-C4 1°; C2-N3-C4-C5 64°; O1-C2-C10-C11 65°; N3 on C4 equatorial; C2 on C10 equatorial; C14 on C13 axial; C16 on C17 equatorial	0.80
4	O1-C2-N3-C4 4°; C2-N3-C4-C5 62°; O1-C2-C10-C11 50°; N3 on C4 equatorial; C2 on C10 equatorial; C14 on C13 axial; C16 on C17 equatorial	0.85
5	O1-C2-N3-C4 7°; C2-N3-C4-C5 -158°; O1-C2-C10-C11 -107°	3.40

O=C(NC1CCSCC1)[C@@H]1CC[C@H]2CCC[C@@H]2C1

conformer	shape	relative energy (kcal/mol)
1	O1-C2-N3-C4 -6°; C2-N3-C4-C5 156°; O1-C2-C10-C11 65°; N3 on C4 equatorial; C2 on C10 equatorial; C14 on C13 equatorial; C16 on C17 equatorial	0.00
2	O1-C2-N3-C4 -2°; C2-N3-C4-C5 153°; O1-C2-C10-C11 53°; N3 on C4 equatorial; C2 on C10 equatorial; C14 on C13 equatorial; C16 on C17 equatorial	0.05
3	O1-C2-N3-C4 -4°; C2-N3-C4-C5 153°; O1-C2-C10-C11 -178°; N3 on C4 equatorial; C2 on C10 equatorial; C14 on C13 equatorial; C16 on C17 equatorial	0.94
4	O1-C2-N3-C4 -3°; C2-N3-C4-C5 -62°; O1-C2-C10-C11 66°; N3 on C4 equatorial; C2 on C10 equatorial; C14 on C13 equatorial; C16 on C17 equatorial	2.24
5	O1-C2-N3-C4 -172°; C2-N3-C4-C5 73°; O1-C2-C10-C11 56°; N3 on C4 equatorial; C2 on C10 equatorial; C14 on C13 equatorial; C16 on C17 equatorial	3.65

O=C(NC1CCSCC1)[C@@H]1CC[C@H]2CCC[C@H]2C1

conformer	shape	relative energy (kcal/mol)
1	O1-C2-N3-C4 -4°; C2-N3-C4-C5 155°; O1-C2-C10-C11 60°; N3 on C4 equatorial; C2 on C10 equatorial; C14 on C13 equatorial; C16 on C17 axial	0.00
2	O1-C2-N3-C4 -5°; C2-N3-C4-C5 160°; O1-C2-C10-C11 73°; N3 on C4 equatorial; C2 on C10 equatorial; C14 on C13 equatorial; C16 on C17 axial	0.06
3	O1-C2-N3-C4 173°; C2-N3-C4-C5 163°; O1-C2-C10-C11 63°; N3 on C4 equatorial; C2 on C10 equatorial; C14 on C13 equatorial; C16 on C17 axial	3.43
4	O1-C2-N3-C4 -177°; C2-N3-C4-C5 -65°; O1-C2-C10-C11 52°; N3 on C4 equatorial; C2 on C10 equatorial; C14 on C13 equatorial; C16 on C17 axial	5.65
5	O1-C2-N3-C4 1°; C2-N3-C4-C5 69°; O1-C2-C10-C11 65°	6.23